Computed conformers (gas phase, atoms numbered as in the SMILES, hydrogens last, from a machine-learned potential, ±0.1 kcal/mol):

CS(=O)(=O)[C@H](F)COC(F)(F)F:

conformer: shape | ΔE (kcal/mol)
1: C1-S2-C5-F6 47°; S2-C5-C7-O8 62°; C5-C7-O8-C9 178°; C7-O8-C9-F10 58° | 0.00
2: C1-S2-C5-F6 49°; S2-C5-C7-O8 63°; C5-C7-O8-C9 176°; C7-O8-C9-F10 -62° | 0.00
3: C1-S2-C5-F6 -51°; S2-C5-C7-O8 -167°; C5-C7-O8-C9 -171°; C7-O8-C9-F10 -58° | 0.02
4: C1-S2-C5-F6 -52°; S2-C5-C7-O8 -174°; C5-C7-O8-C9 99°; C7-O8-C9-F10 62° | 0.32

18
CS(=O)(=O)[C@H](F)COC(F)(F)F conformer 1, 0.00 kcal/mol
C 1.507 -0.039 -1.611
S -0.228 -0.131 -1.891
O -0.693 -1.466 -1.658
O -0.516 0.540 -3.120
C -0.979 0.874 -0.579
F -0.317 2.071 -0.500
C -1.051 0.204 0.765
O 0.284 -0.066 1.199
C 0.377 -0.628 2.416
F -0.292 -1.779 2.495
F -0.104 0.166 3.376
F 1.651 -0.861 2.661
H 1.810 1.003 -1.643
H 1.745 -0.500 -0.659
H 1.948 -0.589 -2.439
H -1.992 1.045 -0.953
H -1.539 0.877 1.470
H -1.612 -0.724 0.670

18
CS(=O)(=O)[C@H](F)COC(F)(F)F conformer 2, 0.00 kcal/mol
C -1.604 0.571 -1.388
S -1.885 -0.362 0.078
O -1.577 -1.743 -0.149
O -3.152 0.026 0.614
C -0.640 0.215 1.265
F -0.655 1.584 1.298
C 0.751 -0.304 1.030
O 1.191 0.171 -0.244
C 2.459 -0.145 -0.556
F 3.336 0.378 0.304
F 2.665 -1.463 -0.565
F 2.713 0.331 -1.759
H -1.596 1.626 -1.129
H -0.672 0.261 -1.843
H -2.456 0.345 -2.025
H -1.015 -0.174 2.215
H 0.733 -1.393 1.042
H 1.405 0.078 1.812

18
CS(=O)(=O)[C@H](F)COC(F)(F)F conformer 3, 0.02 kcal/mol
C 0.948 0.245 -2.961
S -0.276 -0.255 -1.799
O -1.471 0.506 -2.006
O -0.317 -1.684 -1.757
C 0.408 0.325 -0.230
F 1.704 -0.110 -0.128
C -0.431 -0.222 0.892
O -0.045 0.508 2.060
C -0.545 0.028 3.211
F -1.881 -0.012 3.203
F -0.152 0.818 4.189
F -0.125 -1.212 3.469
H 1.056 1.325 -2.923
H 1.879 -0.264 -2.737
H 0.564 -0.063 -3.931
H 0.399 1.415 -0.245
H -1.488 -0.064 0.680
H -0.226 -1.284 1.013

18
CS(=O)(=O)[C@H](F)COC(F)(F)F conformer 4, 0.32 kcal/mol
C -2.048 -2.110 0.388
S -0.341 -1.702 0.250
O 0.234 -2.475 -0.807
O 0.255 -1.686 1.553
C -0.382 0.022 -0.288
F -1.191 0.119 -1.392
C 1.027 0.449 -0.630
O 1.055 1.849 -0.923
C 1.457 2.636 0.086
F 2.711 2.382 0.463
F 0.695 2.491 1.180
F 1.381 3.889 -0.312
H -2.071 -3.149 0.707
H -2.508 -1.472 1.137
H -2.517 -1.996 -0.584
H -0.809 0.614 0.520
H 1.704 0.201 0.185
H 1.344 -0.062 -1.534

CC(=O)N[C@H]1C=CCC[C@H]1CC#N:

1: C1-C2-N4-C5 176°; C2-N4-C5-C6 144°; C9-C10-C11-C12 48° | 0.00
2: C1-C2-N4-C5 172°; C2-N4-C5-C6 160°; C9-C10-C11-C12 -165° | 2.27
3: C1-C2-N4-C5 -174°; C2-N4-C5-C6 141°; C9-C10-C11-C12 -163° | 3.57
4: C1-C2-N4-C5 178°; C2-N4-C5-C6 83°; C9-C10-C11-C12 -167° | 3.96
5: C1-C2-N4-C5 179°; C2-N4-C5-C6 -63°; C9-C10-C11-C12 179° | 4.14